**Computed heats of reaction (isolated molecules, 298.15 K, from a machine-learned potential, ±0.8 kcal/mol)**

reaction	type	reaction enthalpy (kcal/mol)
COCC=CC(=O)OCc1ccc([N+](=O)[O-])cc1 + ClCl ⇌ COCC=CC(=O)OCc1ccc([N+](=O)[O-])cc1Cl + Cl	chlorination of the aromatic ring	-26.9
COCC=CC(=O)OCc1ccc([N+](=O)[O-])cc1 + [H][H] ⇌ COCCCC(=O)OCc1ccc([N+](=O)[O-])cc1	hydrogenation of the C=C bond	-28.7
COCC=CC(=O)OCc1ccc([N+](=O)[O-])cc1 + BrBr ⇌ COCC(Br)C(Br)C(=O)OCc1ccc([N+](=O)[O-])cc1	addition of bromine to the C=C bond	-22.7
COCC=CC(=O)OCc1ccc([N+](=O)[O-])cc1 + ClCl ⇌ COC(Cl)C=CC(=O)OCc1ccc([N+](=O)[O-])cc1 + Cl	chlorination of a saturated carbon	-32.5
COCNC(=O)CCN + C ⇌ CCN + COCNC(C)=O	exchange of groups with methane	5.1
COCNC(=O)CCN + ClCl ⇌ COCNC(=O)CC(N)Cl + Cl	chlorination of a saturated carbon	-35.5
COCNC(=O)CCN + ClCl ⇌ NCCC(=O)NCOCCl + Cl	chlorination of a saturated carbon	-31.3
COCNC(=O)CCN + O ⇌ COCN + NCCC(=O)O	hydrolysis of the C(=O)-N bond	4.9
Nc1ccc(C(N)C(=O)NCC=O)cc1 + O ⇌ Nc1ccc(C(N)C(=O)NCC(O)O)cc1	hydration of the carbonyl group	-10.3
Nc1ccc(C(N)C(=O)NCC=O)cc1 + CO ⇌ COC(O)CNC(=O)C(N)c1ccc(N)cc1	addition of methanol to the carbonyl group	-13.8
Nc1ccc(C(N)C(=O)NCC=O)cc1 + [H][H] ⇌ Nc1ccc(C(N)C(=O)NCCO)cc1	hydrogenation of the C=O bond	-19.3
Nc1ccc(C(N)C(=O)NCC=O)cc1 + ClCl ⇌ Nc1ccc(C(N)C(=O)NCC=O)c(Cl)c1 + Cl	chlorination of the aromatic ring	-29.2
CC(=O)OCC(=O)C=C(O)C1CC1 + BrBr ⇌ CC(=O)OCC(=O)C(Br)C(O)(Br)C1CC1	addition of bromine to the C=C bond	-13.2
CC(=O)OCC(=O)C=C(O)C1CC1 + O ⇌ CC(=O)OCC(=O)C(O)C(O)C1CC1	addition of water to the C=C bond	3.7
CC(=O)OCC(=O)C=C(O)C1CC1 + Br ⇌ CC(=O)OCC(=O)C(Br)C(O)C1CC1	addition of hydrogen bromide to the C=C bond	1.8
CC(=O)OCC(=O)C=C(O)C1CC1 + O ⇌ CC(=O)O + O=C(C=C(O)C1CC1)CO	hydrolysis of the C(=O)-O bond	0.6
NCCNCC1CC1 + ClCl ⇌ NCC(Cl)NCC1CC1 + Cl	chlorination of a saturated carbon	-37.6
NCCNCC1CC1 + C ⇌ CC1CC1 + CNCCN	exchange of groups with methane	5.0
NCCNCC1CC1 + C ⇌ CCNCC1CC1 + CN	exchange of groups with methane	5.1
NCCNCC1CC1 + [H][H] ⇌ CCCCNCCN	opening of the three-membered ring with hydrogen	-34.9
CC(=O)Nc1ncc(C(C)(C)C)cn1 + ClCl ⇌ CC(=O)Nc1ncc(C(C)(C)C)c(Cl)n1 + Cl	chlorination of the aromatic ring	-28.3
CC(=O)Nc1ncc(C(C)(C)C)cn1 + C ⇌ CC(=O)Nc1ncc(C)cn1 + CC(C)C	exchange of groups with methane	3.5
CC(=O)Nc1ncc(C(C)(C)C)cn1 + ClCl ⇌ CC(C)(C)c1cnc(NC(=O)CCl)nc1 + Cl	chlorination of a saturated carbon	-23.9
CC(=O)Nc1ncc(C(C)(C)C)cn1 + O ⇌ CC(=O)O + CC(C)(C)c1cnc(N)nc1	hydrolysis of the C(=O)-N bond	-2.2